**Calculated conformers (isolated molecules, atoms numbered as in the SMILES, hydrogens last, from a machine-learned potential, ±0.4 kJ/mol)**

CP(C)c1cnc(/C=N/O)c2ncoc12:

| conformer | shape | relative energy (kJ/mol) |
| --- | --- | --- |
| 1 | C1-P2-C4-C5 129°; N6-C7-C8-N9 180°; C8-N9-O10-H24 -179° | 0.0 |
| 2 | C1-P2-C4-C5 -16°; N6-C7-C8-N9 -180°; C8-N9-O10-H24 -180° | 1.0 |
| 3 | C1-P2-C4-C5 -129°; N6-C7-C8-N9 1°; C8-N9-O10-H24 -180° | 3.3 |
| 4 | C1-P2-C4-C5 19°; N6-C7-C8-N9 1°; C8-N9-O10-H24 -180° | 4.3 |

CP(C)c1cnc(/C=N\O)c2ncoc12:

| conformer | shape | relative energy (kJ/mol) |
| --- | --- | --- |
| 1 | C1-P2-C4-C5 129°; N6-C7-C8-N9 0°; C8-N9-O10-H24 0°; hydrogen bond O10-H···N6 1.75 Å | 0.0 |
| 2 | C1-P2-C4-C5 -19°; N6-C7-C8-N9 0°; C8-N9-O10-H24 0°; hydrogen bond O10-H···N6 1.75 Å | 0.7 |
| 3 | C1-P2-C4-C5 52°; N6-C7-C8-N9 0°; C8-N9-O10-H24 0°; hydrogen bond O10-H···N6 1.75 Å | 6.6 |
| 4 | C1-P2-C4-C5 128°; N6-C7-C8-N9 132°; C8-N9-O10-H24 179° | 20.0 |
| 5 | C1-P2-C4-C5 18°; N6-C7-C8-N9 132°; C8-N9-O10-H24 179° | 21.3 |